## Bond lengths and angles (calculated, gas phase, atoms numbered as in the SMILES, hydrogens last)

### O=S(=O)(N/C(=N\O)c1c(NO)ccc2nocc12)c1ncncn1

bond: length (Å)
O1=S2: 1.414
S2=O3: 1.421
S2-N4: 1.654
N4-C5: 1.400
C5=N6: 1.283
N6-O7: 1.407
C5-C8: 1.475
C8:C9: 1.375
C9-N10: 1.417
N10-O11: 1.417
C9:C12: 1.438
C12:C13: 1.360
C13:C14: 1.424
C14:N15: 1.322
N15:O16: 1.384
O16:C17: 1.338
C17:C18: 1.366
S2-C19: 1.805
C19:N20: 1.321
N20:C21: 1.334
C21:N22: 1.332
N22:C23: 1.333
C23:N24: 1.331
C18:C8: 1.426
N24:C19: 1.325
C18:C14: 1.424

angle: value (degrees)
O1-S2-O3: 122.7
O1-S2-N4: 109.9
O1-S2-C19: 107.6
O3-S2-N4: 104.7
O3-S2-C19: 108.2
N4-S2-C19: 101.9
S2-N4-C5: 122.9
N4-C5-N6: 121.6
N4-C5-C8: 120.6
N6-C5-C8: 117.8
C5-N6-O7: 110.5
C5-C8-C9: 121.2
C5-C8-C18: 121.3
C9-C8-C18: 117.5

### COC(=O)C(=O)C(=O)CN

bond: length (Å)
C1-O2: 1.439
O2-C3: 1.325
C3=O4: 1.202
C3-C5: 1.523
C5=O6: 1.205
C5-C7: 1.530
C7=O8: 1.208
C7-C9: 1.511
C9-N10: 1.444

angle: value (degrees)
C1-O2-C3: 114.2
O2-C3-O4: 126.6
O2-C3-C5: 112.4
O4-C3-C5: 121.0
C3-C5-O6: 122.5
C3-C5-C7: 115.0
O6-C5-C7: 122.4
C5-C7-O8: 118.2
C5-C7-C9: 117.1
O8-C7-C9: 124.6
C7-C9-N10: 115.2

### CC(C)OB(O)n1cncn1

bond: length (Å)
C1-C2: 1.511
C2-C3: 1.514
C2-O4: 1.442
O4-B5: 1.343
B5-O6: 1.351
B5-N7: 1.470
N7:C8: 1.351
C8:N9: 1.314
N9:C10: 1.365
C10:N11: 1.315
N11:N7: 1.367

angle: value (degrees)
C1-C2-C3: 112.7
C1-C2-O4: 106.9
C3-C2-O4: 109.1
C2-O4-B5: 120.0
O4-B5-O6: 124.7
O4-B5-N7: 116.9
O6-B5-N7: 118.4
B5-N7-C8: 132.0
B5-N7-N11: 119.6
C8-N7-N11: 108.4
N7-C8-N9: 111.3
C8-N9-C10: 102.3
N9-C10-N11: 115.1
C10-N11-N7: 102.9

### NC(=O)[C@@H]1CC(=O)N(F)C1

bond: length (Å)
N1-C2: 1.355
C2=O3: 1.215
C2-C4: 1.518
C4-C5: 1.534
C5-C6: 1.514
C6=O7: 1.198
C6-N8: 1.403
N8-F9: 1.385
N8-C10: 1.453
C10-C4: 1.536

angle: value (degrees)
N1-C2-O3: 122.9
N1-C2-C4: 115.5
O3-C2-C4: 121.6
C2-C4-C5: 112.4
C2-C4-C10: 110.8
C5-C4-C10: 102.9
C4-C5-C6: 105.0
C5-C6-O7: 129.2
C5-C6-N8: 105.2
O7-C6-N8: 125.6
C6-N8-F9: 113.2
C6-N8-C10: 110.5
F9-N8-C10: 112.7
N8-C10-C4: 99.5

### CN(C)c1ncncc1[N+](=O)[O-]

bond: length (Å)
C1-N2: 1.454
N2-C3: 1.450
N2-C4: 1.343
C4:N5: 1.348
N5:C6: 1.323
C6:N7: 1.336
N7:C8: 1.331
C8:C9: 1.382
C9-N10: 1.451
N10=O11: 1.224
N10-O12: 1.226
C9:C4: 1.417

angle: value (degrees)
C1-N2-C3: 116.0
C1-N2-C4: 119.5
C3-N2-C4: 122.9
N2-C4-N5: 117.2
N2-C4-C9: 125.4
N5-C4-C9: 117.4
C4-N5-C6: 118.2
N5-C6-N7: 128.1
C6-N7-C8: 114.1
N7-C8-C9: 122.9
C8-C9-N10: 116.8
C8-C9-C4: 118.6
N10-C9-C4: 124.1
C9-N10-O11: 117.8

### CN(C)C/C(O)=C\Cl

bond: length (Å)
C1-N2: 1.458
N2-C3: 1.453
N2-C4: 1.459
C4-C5: 1.504
C5-O6: 1.357
C5=C7: 1.334
C7-Cl8: 1.727

angle: value (degrees)
C1-N2-C3: 110.5
C1-N2-C4: 110.4
C3-N2-C4: 111.2
N2-C4-C5: 108.8
C4-C5-O6: 114.2
C4-C5-C7: 126.3
O6-C5-C7: 119.5
C5-C7-Cl8: 122.2